# Reaction energies (computed, gas phase, 298.15 K, ±0.05 eV)

reaction: reaction enthalpy (eV)
- CC(=O)NC(CO)C(=O)NCc1ccccc1 + nitric acid (O[N+](=O)[O-]) -> CC(=O)NC(CO)C(=O)NCc1ccc([N+](=O)[O-])cc1 + water (O): -1.473